Calculated proton affinities (isolated molecules, 298.15 K, ±2 kJ/mol):

O=[N+]([O-])c1nc(C(F)(F)F)c[nH]1

{"ion_formed": "O=[N+]([O-])c1[nH]cc(C(F)(F)F)[nH+]1", "atom": "N", "proton_affinity_kj_per_mol": 825.9}

O=[N+]([O-])c1nc(CO)c[nH]1

{"ion_formed": "O=[N+]([O-])c1[nH]cc(CO)[nH+]1", "atom": "N", "proton_affinity_kj_per_mol": 891.4}

O=[N+]([O-])c1nc(Cc2ccccc2)c[nH]1

{"ion_formed": "O=[N+]([O-])c1[nH]cc(Cc2ccccc2)[nH+]1", "atom": "N", "proton_affinity_kj_per_mol": 903.4}

OCc1c[nH]c(C(F)(F)F)n1

{"ion_formed": "OCc1c[nH]c(C(F)(F)F)[nH+]1", "atom": "N", "proton_affinity_kj_per_mol": 915.5}